Conformers of CS[C@H]1CS[C@@H]2CCCC[C@]2(C(C)C)C1, calculated (isolated molecules, atoms numbered as in the SMILES, hydrogens last, ±0.1 kcal/mol):

conformer	shape	energy above the lowest (kcal/mol)
1	C1-S2-C3-C4 52°; C10-C11-C12-C13 173°	0.00
2	C1-S2-C3-C4 -58°; C10-C11-C12-C13 -167°	1.12
3	C1-S2-C3-C4 71°; C10-C11-C12-C13 -167°	1.28
4	C1-S2-C3-C4 -57°; C10-C11-C12-C13 -174°	1.77
5	C1-S2-C3-C4 71°; C10-C11-C12-C13 -174°	1.88